Computed effects of one substituent (gas phase, 298.15 K, ±0.6 kcal/mol)

**Bond dissociation enthalpy**

substituent: molecule | product | bond dissociation enthalpy (kcal/mol)
silyl: O=CCC([SiH3])CCc1ccccc1 | O=[C]CC([SiH3])CCc1ccccc1 + [H] | 89.0
H: O=CCCCCc1ccccc1 | O=[C]CCCCc1ccccc1 + [H] | 89.2
2-oxopropyl: CC(=O)CC(CC=O)CCc1ccccc1 | CC(=O)CC(C[C]=O)CCc1ccccc1 + [H] | 89.3
acetoxy: CC(=O)OC(CC=O)CCc1ccccc1 | CC(=O)OC(C[C]=O)CCc1ccccc1 + [H] | 89.4
amino: NC(CC=O)CCc1ccccc1 | NC(C[C]=O)CCc1ccccc1 + [H] | 89.5
hydroxy: O=CCC(O)CCc1ccccc1 | O=[C]CC(O)CCc1ccccc1 + [H] | 90.0

4-fluorophenyl: CC(C#N)Cc1ccc(F)cc1 | C[CH]C#N + [CH2]c1ccc(F)cc1 | 69.5
cyano: CC(C#N)CC#N | C[CH]C#N + [CH2]C#N | 72.8
formyl: CC(C#N)CC=O | C[CH]C#N + [CH2]C=O | 74.0
methoxycarbonyl: COC(=O)CC(C)C#N | [CH2]C(=O)OC + C[CH]C#N | 77.5
nitro: CC(C#N)C[N+](=O)[O-] | C[CH]C#N + [CH2][N+](=O)[O-] | 79.5
H: CC(C)C#N | [CH3] + C[CH]C#N | 81.8
carboxymethyl: CC(C#N)CCC(=O)O | C[CH]C#N + [CH2]CC(=O)O | 82.4
benzyl: CC(C#N)CCc1ccccc1 | C[CH]C#N + [CH2]Cc1ccccc1 | 83.2

**Deprotonation enthalpy**

substituent: molecule | product | deprotonation enthalpy (kcal/mol)
carbamoyl: NCc1cccc2cc(C(N)=O)[nH]c12 | NCc1cccc2cc(C(N)=O)[n-]c12 | 336.8
bromo: NCc1cccc2cc(Br)[nH]c12 | NCc1cccc2cc(Br)[n-]c12 | 337.3
carboxy: NCc1cccc2cc(C(=O)O)[nH]c12 | NCc1cccc2cc(C(=O)O)[n-]c12 | 340.5
hydroxymethyl: NCc1cccc2cc(CO)[nH]c12 | NCc1cccc2cc(CO)[n-]c12 | 340.6
methoxy: COc1cc2cccc(CN)c2[nH]1 | COc1cc2cccc(CN)c2[n-]1 | 343.0
vinyl: C=Cc1cc2cccc(CN)c2[nH]1 | C=Cc1cc2cccc(CN)c2[n-]1 | 344.5
amino: NCc1cccc2cc(N)[nH]c12 | NCc1cccc2cc(N)[n-]c12 | 345.0
ethyl: CCc1cc2cccc(CN)c2[nH]1 | CCc1cc2cccc(CN)c2[n-]1 | 346.8